# Reaction energies, calculated (gas phase, 298.15 K, ±0.02 eV)

| reaction | type | ΔH (eV) | ΔG (eV) |
| --- | --- | --- | --- |
| CC(C)(F)CF + chlorine, ClCl -> CC(F)(CF)CCl + hydrogen chloride, Cl | chlorination of a saturated carbon | -1.150 | -1.122 |
| CC(C)(F)CF + methane, C -> CC(C)(C)F + fluoromethane, CF | exchange of groups with methane | 0.169 | 0.149 |